## Geometry (calculated, isolated molecules, Å, at the energy minimum)

44
C15H26N2S
H -0.1242 -0.7437 5.8485
H 1.9096 2.0192 0.2815
H 0.3563 0.6549 4.9089
C -0.4117 -1.2931 0.1856
H -1.7636 -0.0561 -1.5306
C 1.3190 1.2056 -2.1810
S 0.2949 1.4494 -4.8361
C 0.0941 -1.1162 3.7018
H -1.3659 -2.4883 1.5995
H 2.2071 0.3463 -3.9337
H 0.7925 -0.8712 -2.1455
C 1.6537 1.2487 -3.6676
N 1.6284 -0.0083 0.4376
C 0.3756 0.0692 -1.7631
H 1.1470 -1.0645 3.4313
H 0.8253 2.1530 -1.9056
H 2.3130 2.1000 -3.8517
C -1.7556 0.1693 4.6767
H -0.1527 -2.1617 3.9071
C -2.1461 -0.4277 3.3144
C -1.0527 0.2832 -2.2874
H -1.2211 1.3554 -2.4047
H -0.5182 -2.0626 -0.5726
C 2.4206 1.0985 -0.0367
H -0.2244 0.8382 0.1378
H 3.2364 1.7720 -1.7796
C -0.4046 -0.2135 -4.7298
H -2.8560 0.1882 2.7639
H -2.3871 -0.0683 -3.9145
H 2.1176 -0.8748 0.2402
C -0.8152 -0.6071 2.5781
H 0.4381 -0.9005 -4.6434
C -0.8897 -1.5297 1.4099
H -1.8555 1.2539 4.6578
C -1.4046 -0.4192 -3.5939
C -0.2758 -0.2328 4.8993
H -0.4397 0.3687 2.2601
H -2.6021 -1.4121 3.4494
H -1.4978 -1.4949 -3.4190
H -0.8783 -0.4091 -5.6909
H 3.4020 1.0700 0.4339
C 0.3219 -0.0419 -0.2260
H -2.4032 -0.1946 5.4724
N 2.5929 1.0479 -1.4822
SMILES: C(=C/[C@H]1NCN[C@H]2CSCCC[C@H]12)/C1CCCC1

44
C15H26N2S
C -3.7461 2.4697 2.2619
C -2.4918 1.1204 0.7323
C 1.5977 -0.2471 -0.7486
H 1.8605 -2.9005 -0.0555
H -2.2437 3.2981 0.8812
H -3.3841 -0.7287 1.5110
H 5.2682 -0.8911 -1.0044
H -0.3600 -3.3376 0.4930
N 1.1664 -2.7204 -0.7739
C 2.7799 -0.1339 0.2245
H -2.7511 1.0422 -1.4374
S 3.8717 -0.5427 -2.8934
C 1.5922 -1.5575 -1.5550
C -2.0314 0.8152 -0.6551
C -3.6911 0.2615 1.1745
C 2.9351 -1.9136 -2.1867
H 3.1330 -1.1223 0.5334
H -5.4738 1.1512 2.0572
H -1.6734 0.9762 1.4442
H -4.3513 0.1148 0.3175
H -3.7398 2.7604 0.1150
C -0.8554 0.2869 -1.0087
H -0.8993 -1.1897 1.2414
H 0.8603 -1.4471 -2.3608
H 2.7730 -2.6377 -2.9831
C -0.0990 -2.4756 -0.1185
H 0.3511 0.7306 0.6845
C 0.2464 -0.0841 -0.0353
C 4.7677 -0.0105 -1.4132
H -0.8579 -2.3686 -0.9041
H 5.5428 0.6616 -1.7818
C -3.0276 2.5426 0.9164
C -4.4092 1.0765 2.2737
N -0.0222 -1.3010 0.7465
H 2.4348 0.3467 1.1415
C 3.9464 0.6811 -0.3348
H 3.5620 1.6261 -0.7259
H -0.6744 0.1161 -2.0641
H 4.6304 0.9312 0.4813
H 1.6754 0.5748 -1.4652
H -4.3170 0.6044 3.2501
H -4.4622 3.2767 2.4059
H 3.5784 -2.3960 -1.4469
H -3.0111 2.5407 3.0650
SMILES: C(=C/[C@H]1NCN[C@@H]2CSCCC[C@H]12)/C1CCCC1

44
C15H26N2S
H 0.1123 -1.5853 1.6115
H 2.4156 -1.8100 1.4314
H -2.5235 -3.8374 -2.9802
N 0.5416 -1.2004 0.7767
C 1.8155 2.5269 2.5816
H -0.2311 3.1398 0.6124
H -1.7706 -3.6253 -4.5448
S 0.7635 2.6515 4.0464
H 1.8596 -0.1003 2.9330
H 0.1641 -4.6229 -3.5947
H -2.2348 3.7360 2.0421
H -0.3640 0.7295 2.3833
H -0.0950 4.5382 2.8924
H -2.0592 2.1997 2.8719
C -1.5030 2.9868 2.3571
C -1.6665 -3.3945 -3.4859
N 2.1918 0.1746 2.0126
H 1.2212 -2.8903 -1.7689
H -1.2638 -0.2667 0.4019
H -1.1335 4.0156 4.2101
H 2.4137 -0.6249 0.1225
C 1.4893 1.3934 1.6116
H 1.0346 -2.3637 -3.4463
C -0.2046 0.0097 0.3955
C 0.1567 0.4540 -1.0051
C -0.5661 3.6645 3.3482
H -1.6305 2.1171 0.4114
C -0.8403 2.3838 1.1182
C -0.0095 1.1335 1.4290
C -0.3437 -3.9510 -2.9050
C -1.6172 -1.8719 -3.2521
H 0.5658 1.4513 -1.1203
H -2.5831 -1.4514 -2.9747
H 2.8361 2.3870 2.9360
H -1.2898 -1.3614 -4.1615
H -0.5438 -4.5149 -1.9936
C 1.9385 -0.9033 1.0650
H 0.2898 0.1423 -3.0596
H 1.9171 1.6800 0.6436
C 0.4960 -2.7181 -2.5623
H 1.7685 3.4936 2.0793
C -0.5518 -1.6723 -2.1685
C -0.0092 -0.2851 -2.1055
H -0.9566 -1.9579 -1.1956
SMILES: C(=C/[C@H]1NCN[C@@H]2CSCCC[C@@H]12)/C1CCCC1

22
C7H11NO3
H 1.4678 0.5003 3.4423
H 0.7082 1.8126 2.4342
C -0.5528 0.8219 -2.4236
C 0.5025 -0.2144 1.5723
H -0.2059 1.8985 -3.9075
H 1.9596 1.0127 0.4280
H 0.4628 -1.2255 1.9536
C 1.8699 0.3278 1.2594
O 0.1784 1.1012 -3.5217
C 1.1194 0.8144 2.4710
N -1.4305 -1.8417 -0.4926
C -0.7884 -0.7363 -0.4800
C -0.0504 -0.4249 -1.7443
H 2.7251 -0.3116 1.4147
H -0.1417 -1.2550 -2.4437
O -1.4780 1.5010 -2.0673
H -1.5935 0.1391 1.2785
O -2.0457 -2.0946 0.7450
H -2.5121 -2.9144 0.5702
H -0.5384 1.2007 0.3503
H 1.0142 -0.2893 -1.5425
C -0.6705 0.1775 0.7035
SMILES: O=C(O)C/C(CC1CC1)=N/O

22
C7H11NO3
O 1.5811 2.3349 1.1061
O 1.8607 -2.0240 0.7782
H 0.1115 -0.8613 2.1364
C -1.3412 0.3522 0.2703
H -0.7661 -1.7425 -0.1163
C -1.1036 -0.8461 -0.6192
C -1.9719 -1.0444 -1.8259
C -0.5395 -0.6110 -1.9898
H -2.7417 -0.3092 -2.0100
H 2.5740 0.8829 0.5587
H -0.3577 0.4154 -2.2760
C -0.0509 0.8382 0.8556
H -1.7890 1.1637 -0.3029
C 0.7584 -0.1034 1.7055
H -2.2305 -2.0543 -2.1038
C 1.8329 -0.8326 0.9050
H 1.7123 3.2420 0.8207
H -2.0270 0.0905 1.0803
H 1.2445 0.4568 2.5044
O 2.7659 -0.0464 0.3506
N 0.3082 2.0253 0.5470
H 0.1696 -1.3268 -2.3750
SMILES: O=C(O)C/C(CC1CC1)=N\O